Computed geometry (isolated molecules, Å, at the energy minimum):

27
C8H11ClFN3O3
H 0.82 -2.84 1.29
H 0.19 -1.61 -0.80
C 0.85 -0.17 0.44
F 2.10 0.32 0.75
C -1.29 0.47 -0.68
O -3.41 0.31 -0.62
C 1.52 -2.51 0.52
H 1.15 2.44 0.68
H 1.72 -3.34 -0.16
C 0.09 -0.37 1.78
N -2.33 1.05 -0.15
C 0.87 1.05 -1.75
N -1.61 -0.62 -1.48
O 0.68 0.20 2.83
C 0.14 2.21 0.38
H 2.46 -2.22 0.99
C 0.12 0.91 -0.43
O -0.93 -0.99 1.83
H 0.84 0.13 -2.31
C -2.89 -0.64 -1.39
H 1.91 1.31 -1.56
H -0.51 2.15 1.25
H 0.41 1.85 -2.34
Cl -0.44 3.62 -0.55
H -3.58 -1.33 -1.85
N 1.02 -1.38 -0.27
H 0.12 0.01 3.59

Structure: CN[C@](F)(C(=O)O)[C@](C)(CCl)c1ncon1

27
C9H14N2O2
H 2.22 -0.20 2.29
C 0.54 0.98 1.32
H 2.12 2.15 3.13
H -2.10 -1.84 -3.63
C -0.19 0.42 0.11
H 0.47 -1.53 0.72
C -1.95 -1.68 -1.53
C 2.25 2.06 2.06
C 0.63 0.60 -1.11
H 2.55 0.41 0.65
N 1.29 0.68 -2.06
C 2.02 0.61 1.58
N -0.77 -1.82 -0.89
H -0.05 -2.37 -1.33
O -2.81 -0.91 -1.13
H -1.39 -3.29 -2.88
C -2.14 -2.51 -2.77
O -1.39 1.14 -0.00
H 1.19 2.79 0.28
C 0.96 2.47 1.30
H -0.08 0.78 2.19
C -0.43 -1.09 0.31
H -1.23 -1.19 1.04
H 0.29 3.18 1.76
H 3.18 2.54 1.77
H -3.13 -2.95 -2.74
H -2.05 0.56 -0.42

Structure: CC(=O)NC[C@](O)(C#N)C1CCC1